Geometry and vibrations (calculated, gas phase, Å, at the energy minimum)

COC(=O)C(C[N+](=O)[O-])(OC)OC, C6H11NO6

24
COC(=O)C(C[N+](=O)[O-])(OC)OC
H 1.589 -0.689 2.978
C -1.785 2.704 0.291
C -0.995 0.535 0.428
N -0.905 -1.284 -2.020
H -1.943 2.783 1.363
O -1.708 -0.370 -2.129
H 1.852 0.545 1.721
H -2.706 2.381 -0.187
H 0.308 0.484 2.613
C 1.119 -0.111 2.189
H 2.939 0.033 -1.437
H 0.177 -2.501 -0.712
O -1.966 0.201 1.055
C 0.112 -0.487 0.082
H -1.429 -1.969 -0.116
O 0.612 -1.059 1.255
O 1.084 0.158 -0.671
H 1.931 -1.377 -1.803
H -1.444 3.646 -0.122
H 2.611 -1.167 -0.168
O -0.392 -1.890 -2.947
O -0.738 1.764 0.010
C -0.522 -1.678 -0.637
C 2.200 -0.652 -1.035

Frequencies (harmonic, cm-1): 30, 60, 91, 101, 120, 122, 136, 162, 170, 175, 212, 237, 276, 301, 349, 375, 394, 445, 484, 561, 656, 697, 738, 814, 836, 910, 947, 1017, 1038, 1070, 1134, 1151, 1180, 1185, 1187, 1194, 1215, 1228, 1250, 1260, 1344, 1374, 1417, 1470, 1474, 1481, 1483, 1497, 1505, 1505, 1512, 1517, 1527, 1615, 1798, 3033, 3041, 3068, 3108, 3116, 3125, 3153, 3161, 3162, 3188, 3204
Zero-point energy: 492.8 kJ/mol
Entropy at 298.15 K (vibrations below 60 cm^-1 counted as 60): 500.0 J/(mol K)
Rotational constants (GHz): 0.984, 0.767, 0.568

COC(=O)C(Cc1ccc(OC)cc1)(OC)OC, C13H18O5

36
COC(=O)C(Cc1ccc(OC)cc1)(OC)OC
H -0.805 -4.819 -1.422
C -2.950 0.616 -1.772
O -2.001 -0.445 -1.608
H 2.308 5.502 1.969
C 1.519 2.821 0.326
H 0.235 -4.238 -0.102
H 0.828 3.393 -1.612
C 2.223 4.421 1.917
H 0.574 -3.766 -1.784
H -0.788 -2.994 2.771
H -1.707 -3.540 1.352
H -2.059 -1.955 2.085
O -2.187 -0.151 0.609
C -0.215 -3.982 -1.062
O -0.253 -2.080 1.063
H -2.557 1.534 -1.342
H 2.170 1.938 2.184
C 1.515 0.458 0.785
H 1.498 -1.899 -0.638
H 0.363 1.066 -2.326
H 1.699 -0.357 1.471
C -1.697 -0.712 -0.334
C 1.013 2.561 -0.947
O -1.114 -2.892 -0.936
C 1.004 0.182 -0.478
C -1.277 -2.675 1.856
C 0.760 1.257 -1.337
H 3.204 3.971 2.078
H 0.541 -1.260 -1.984
H -3.090 0.718 -2.842
H -3.886 0.362 -1.283
C 1.776 1.764 1.195
C 0.684 -1.225 -0.905
C -0.591 -1.780 -0.254
O 1.732 4.132 0.623
H 1.533 4.073 2.687

Frequencies (harmonic, cm-1): 24, 42, 57, 60, 66, 90, 113, 118, 143, 162, 178, 180, 186, 211, 252, 266, 273, 288, 341, 350, 369, 386, 396, 424, 445, 472, 520, 562, 612, 648, 677, 732, 765, 782, 818, 826, 843, 859, 891, 952, 974, 1003, 1033, 1038, 1064, 1084, 1098, 1130, 1142, 1181, 1183, 1183, 1185, 1188, 1198, 1212, 1217, 1223, 1227, 1239, 1249, 1290, 1318, 1335, 1356, 1371, 1455, 1468, 1474, 1477, 1480, 1482, 1496, 1497, 1506, 1506, 1507, 1518, 1521, 1534, 1556, 1629, 1664, 1807, 3021, 3030, 3050, 3062, 3063, 3089, 3100, 3122, 3132, 3146, 3148, 3155, 3155, 3174, 3178, 3195, 3203, 3219
Zero-point energy: 783.1 kJ/mol
Entropy at 298.15 K (vibrations below 60 cm^-1 counted as 60): 593.7 J/(mol K)
Rotational constants (GHz): 0.743, 0.251, 0.229

COC(=O)CC(CC#N)(OC)OC, C8H13NO4

26
COC(=O)CC(CC#N)(OC)OC
C 0.598 -3.458 -1.607
C 1.235 1.504 -0.009
C -1.078 2.614 1.303
O -0.770 0.714 -0.822
H -0.218 3.268 1.450
H -1.922 -1.018 -0.677
O -0.717 1.247 1.443
O 0.108 -2.618 -0.553
C -0.015 0.698 0.364
H 1.793 0.950 -0.760
H 0.644 -2.900 -2.539
H -2.554 0.315 -1.662
H -2.607 0.424 0.111
H 0.929 2.456 -0.439
H -0.111 -4.274 -1.681
C 0.890 -1.563 -0.281
O 1.920 -1.334 -0.864
H -0.576 -1.178 1.237
H -1.808 2.814 2.081
C 2.092 1.743 1.148
H 1.062 -0.650 1.627
H 1.590 -3.827 -1.363
H -1.525 2.805 0.326
N 2.753 1.925 2.078
C -2.034 0.064 -0.743
C 0.322 -0.721 0.831

Frequencies (harmonic, cm-1): 32, 50, 81, 114, 126, 131, 138, 160, 179, 188, 232, 254, 282, 310, 332, 364, 380, 384, 430, 450, 576, 641, 658, 751, 818, 869, 903, 922, 963, 1030, 1058, 1069, 1118, 1136, 1166, 1186, 1187, 1193, 1214, 1223, 1228, 1265, 1284, 1320, 1355, 1380, 1466, 1472, 1475, 1480, 1488, 1497, 1508, 1508, 1513, 1522, 1530, 1792, 2301, 3031, 3039, 3068, 3086, 3091, 3103, 3112, 3146, 3151, 3151, 3153, 3154, 3184
Zero-point energy: 557.2 kJ/mol
Entropy at 298.15 K (vibrations below 60 cm^-1 counted as 60): 503.9 J/(mol K)
Rotational constants (GHz): 1.178, 0.596, 0.449

COC(=O)CC(Cc1ccccc1)(OC)OC, C13H18O4

35
COC(=O)CC(Cc1ccccc1)(OC)OC
H -0.584 -4.541 -2.854
C -0.466 -0.867 -1.605
C 0.583 3.153 -0.340
C -0.551 -3.519 -2.505
H 0.257 -1.163 0.881
H 1.153 -0.047 1.933
C 2.941 0.746 0.354
O 1.837 0.589 -0.522
H 2.799 1.595 1.023
H 3.807 0.926 -0.276
C 0.481 -2.676 -2.905
H -2.561 0.138 4.034
C -0.422 0.555 -1.111
C -0.949 0.212 1.962
H 0.726 4.051 0.254
H 1.253 -3.043 -3.567
H -2.382 1.803 3.458
C -1.500 -1.718 -1.212
C -1.543 -3.035 -1.659
O -2.060 0.143 1.495
C 0.324 -0.137 1.238
O -0.707 0.603 3.220
H -1.522 1.280 4.934
H -2.265 -1.342 -0.546
H -0.117 1.211 -1.927
H -1.408 0.860 -0.769
H 1.447 3.005 -0.988
H -0.313 3.271 -0.951
C 0.561 0.787 0.041
C -1.877 0.979 3.955
H 1.328 -0.708 -2.765
O 0.444 2.086 0.583
C 0.522 -1.360 -2.459
H 3.115 -0.156 0.942
H -2.352 -3.681 -1.348

Frequencies (harmonic, cm-1): 26, 42, 66, 76, 83, 101, 117, 141, 159, 173, 188, 206, 212, 228, 273, 304, 325, 358, 382, 399, 414, 429, 478, 549, 589, 627, 631, 659, 713, 742, 763, 812, 844, 866, 869, 902, 926, 944, 993, 1006, 1019, 1039, 1052, 1053, 1079, 1099, 1107, 1143, 1170, 1175, 1182, 1185, 1186, 1202, 1212, 1219, 1223, 1235, 1256, 1272, 1319, 1342, 1358, 1373, 1388, 1466, 1471, 1476, 1480, 1484, 1490, 1496, 1507, 1508, 1512, 1521, 1525, 1534, 1631, 1653, 1787, 3029, 3030, 3065, 3067, 3088, 3101, 3102, 3130, 3141, 3143, 3146, 3158, 3176, 3180, 3183, 3192, 3198, 3206
Zero-point energy: 773.9 kJ/mol
Entropy at 298.15 K (vibrations below 60 cm^-1 counted as 60): 561.9 J/(mol K)
Rotational constants (GHz): 0.643, 0.346, 0.265

COC(=O)CC(OC)(OC)C(=O)O, C7H12O6

25
COC(=O)CC(OC)(OC)C(=O)O
H 4.441 1.066 1.361
H -1.463 -0.629 2.079
H 0.109 1.347 1.167
H 3.926 -0.489 0.647
C -0.671 -1.233 1.638
C -3.208 0.100 -0.418
O 2.512 1.027 0.778
H -3.248 -0.942 -0.100
O -0.748 -1.315 -2.306
C 1.633 0.518 -0.097
O 1.926 -0.271 -0.959
O -0.863 0.888 -2.594
H 4.215 0.907 -0.404
H 0.154 1.983 -0.471
H -3.268 0.156 -1.506
H -0.813 -2.275 1.906
H 0.298 -0.897 2.009
O -2.029 0.737 0.059
H -4.040 0.646 0.015
C 0.255 1.076 0.125
C -0.795 -0.060 -1.865
C -0.838 0.121 -0.326
H -0.624 -1.882 -1.531
C 3.863 0.593 0.576
O -0.723 -1.174 0.219

Frequencies (harmonic, cm-1): 24, 60, 78, 94, 100, 121, 154, 168, 175, 187, 212, 245, 272, 316, 329, 374, 379, 416, 497, 583, 617, 645, 665, 725, 769, 798, 886, 912, 1032, 1034, 1063, 1124, 1132, 1177, 1185, 1186, 1190, 1207, 1220, 1233, 1253, 1263, 1313, 1394, 1416, 1461, 1474, 1482, 1483, 1497, 1508, 1508, 1511, 1516, 1523, 1799, 1850, 3034, 3035, 3068, 3084, 3106, 3111, 3143, 3151, 3158, 3161, 3183, 3714
Zero-point energy: 525.1 kJ/mol
Entropy at 298.15 K (vibrations below 60 cm^-1 counted as 60): 504.9 J/(mol K)
Rotational constants (GHz): 1.282, 0.571, 0.501

COC(=O)CC(OC)(OC)C(F)F, C7H12F2O4

25
COC(=O)CC(OC)(OC)C(F)F
H -2.466 -1.716 -0.834
H 0.051 -2.739 -0.827
F -2.321 0.054 -1.742
C 0.234 -1.526 1.897
H -1.151 0.984 1.609
H 2.437 3.372 0.250
O 0.152 -0.661 -0.847
C 0.640 1.479 0.569
C -0.774 0.955 0.590
H 2.884 1.931 -0.677
O 1.483 1.251 1.400
H 2.198 3.348 -1.520
H 0.096 -2.401 2.523
H 0.317 -0.633 2.514
H 1.145 -1.626 1.309
H -0.594 -1.957 -2.295
C 2.184 2.760 -0.611
C 0.177 -1.911 -1.524
O 0.847 2.264 -0.494
C -0.892 -0.486 0.066
F -3.234 -0.219 0.221
H -1.389 1.598 -0.034
C -2.260 -0.673 -0.603
H 1.151 -1.977 -1.997
O -0.913 -1.470 1.055

Frequencies (harmonic, cm-1): 45, 60, 86, 96, 109, 125, 158, 165, 187, 190, 208, 213, 277, 296, 306, 374, 379, 426, 475, 564, 580, 641, 684, 783, 811, 874, 926, 1025, 1060, 1080, 1113, 1134, 1149, 1183, 1185, 1187, 1198, 1203, 1220, 1231, 1253, 1269, 1312, 1383, 1393, 1431, 1471, 1475, 1484, 1487, 1497, 1505, 1507, 1508, 1516, 1526, 1794, 3035, 3050, 3066, 3098, 3108, 3124, 3128, 3148, 3155, 3159, 3161, 3182
Zero-point energy: 521.7 kJ/mol
Entropy at 298.15 K (vibrations below 60 cm^-1 counted as 60): 504.8 J/(mol K)
Rotational constants (GHz): 1.058, 0.584, 0.525